Conformers of C=CCC(=O)C(=O)C(N)=O, computed (isolated molecules, atoms numbered as in the SMILES, hydrogens last, machine-learned potential, ±0.4 kJ/mol)

conformer	shape	energy above the lowest (kJ/mol)
1	C1-C2-C3-C4 -107°; C2-C3-C4-O5 -137°; C3-C4-C6-O7 -119°; C4-C6-C8-N9 -180°; C6-C8-N9-H16 -1°	0.00
2	C1-C2-C3-C4 -111°; C2-C3-C4-O5 -127°; C3-C4-C6-O7 70°; C4-C6-C8-N9 -166°; C6-C8-N9-H16 -5°	0.54
3	C1-C2-C3-C4 -22°; C2-C3-C4-O5 121°; C3-C4-C6-O7 -50°; C4-C6-C8-N9 159°; C6-C8-N9-H16 173°	1.64
4	C1-C2-C3-C4 -123°; C2-C3-C4-O5 1°; C3-C4-C6-O7 81°; C4-C6-C8-N9 -167°; C6-C8-N9-H16 -175°	3.38